Conformers, calculated (gas phase, atoms numbered as in the SMILES, hydrogens last, ±0.4 kJ/mol)

O=C(/C=C/[C@@H](O)[C@@H]1CO1)c1cccs1

conformer  shape                                                                                                                       relative energy (kJ/mol)
1          O1-C2-C3-C4 1°; C3-C4-C5-O6 -2°; C4-C5-O6-H18 165°; C4-C5-C7-C8 -90°; O1-C2-C10-C11 -179°; hydrogen bond O6-H···O9 2.20 Å   0.00
2          O1-C2-C3-C4 5°; C3-C4-C5-O6 0°; C4-C5-O6-H18 164°; C4-C5-C7-C8 -88°; O1-C2-C10-C11 3°; hydrogen bond O6-H···O9 2.18 Å       3.20
3          O1-C2-C3-C4 -5°; C3-C4-C5-O6 134°; C4-C5-O6-H18 160°; C4-C5-C7-C8 -85°; O1-C2-C10-C11 177°; hydrogen bond O6-H···O9 2.16 Å  5.69
4          O1-C2-C3-C4 -4°; C3-C4-C5-O6 135°; C4-C5-O6-H18 160°; C4-C5-C7-C8 -85°; O1-C2-C10-C11 -1°; hydrogen bond O6-H···O9 2.16 Å   7.91

O=C(/C=C\[C@@H](O)[C@@H]1CO1)c1cccs1

conformer  shape                                                                                                                        relative energy (kJ/mol)
1          O1-C2-C3-C4 21°; C3-C4-C5-O6 154°; C4-C5-O6-H18 163°; C4-C5-C7-C8 -85°; O1-C2-C10-C11 -175°; hydrogen bond O6-H···O9 2.16 Å  0.00
2          O1-C2-C3-C4 -22°; C3-C4-C5-O6 73°; C4-C5-O6-H18 -68°; C4-C5-C7-C8 136°; O1-C2-C10-C11 175°; hydrogen bond O6-H···O1 1.94 Å   4.61
3          O1-C2-C3-C4 -18°; C3-C4-C5-O6 69°; C4-C5-O6-H18 -69°; C4-C5-C7-C8 136°; O1-C2-C10-C11 176°; hydrogen bond O6-H···O1 1.92 Å   4.61
4          O1-C2-C3-C4 -8°; C3-C4-C5-O6 -39°; C4-C5-O6-H18 58°; C4-C5-C7-C8 140°; O1-C2-C10-C11 176°; hydrogen bond O6-H···O1 1.79 Å    8.47
5          O1-C2-C3-C4 16°; C3-C4-C5-O6 148°; C4-C5-O6-H18 76°; C4-C5-C7-C8 19°; O1-C2-C10-C11 -176°                                    9.55

O=C(/C=C\[C@@H](O)[C@H]1CO1)c1cccs1

conformer  shape                                                                                                                        relative energy (kJ/mol)
1          O1-C2-C3-C4 15°; C3-C4-C5-O6 154°; C4-C5-O6-H18 83°; C4-C5-C7-C8 -154°; O1-C2-C10-C11 -176°; hydrogen bond O6-H···O9 2.14 Å  0.00
2          O1-C2-C3-C4 20°; C3-C4-C5-O6 147°; C4-C5-O6-H18 172°; C4-C5-C7-C8 112°; O1-C2-C10-C11 -176°                                  2.90
3          O1-C2-C3-C4 -22°; C3-C4-C5-O6 76°; C4-C5-O6-H18 -69°; C4-C5-C7-C8 -130°; O1-C2-C10-C11 178°; hydrogen bond O6-H···O1 1.99 Å  4.63
4          O1-C2-C3-C4 -17°; C3-C4-C5-O6 -28°; C4-C5-O6-H18 58°; C4-C5-C7-C8 -36°; O1-C2-C10-C11 176°; hydrogen bond O6-H···O1 1.79 Å   6.35